Calculated conformers of Oc1ccc(Cl)nc1 (gas phase, atoms numbered as in the SMILES, hydrogens last, machine-learned potential, ±0.1 kcal/mol):

| conformer | shape | ΔE (kcal/mol) |
| --- | --- | --- |
| 1 | H9-O1-C2-C3 -179° | 0.00 |
| 2 | H9-O1-C2-C3 0° | 0.57 |